Calculated positions (Å), a relaxed molecule. Atoms in the order of the SMILES, hydrogens last

{"atoms": ["C", "C", "C", "O", "C", "C", "O", "C", "C", "C", "C", "C", "H", "H", "H", "H", "H", "H", "H", "H", "H", "H", "H", "H", "H", "H", "H", "H"],
 "positions": [[1.217, 4.847, 0.536], [1.159, 3.564, 0.899], [0.16, 2.637, 0.376], [-0.697, 3.143, -0.499], [0.112, 1.33, 0.772], [-0.893, 0.434, 0.251], [-1.738, 0.823, -0.571], [-0.901, -1.001, 0.71], [-0.237, -1.982, -0.281], [-1.02, -2.039, -1.59], [-0.245, -3.362, 0.371], [1.206, -1.569, -0.561], [0.511, 5.253, -0.173], [1.968, 5.507, 0.946], [1.861, 3.151, 1.611], [-1.301, 2.393, -0.742], [0.835, 0.974, 1.489], [-0.389, -1.076, 1.672], [-1.942, -1.295, 0.849], [-0.554, -2.756, -2.267], [-2.048, -2.355, -1.414], [-1.05, -1.069, -2.083], [-1.264, -3.677, 0.601], [0.328, -3.361, 1.299], [0.193, -4.103, -0.298], [1.785, -1.511, 0.363], [1.257, -0.597, -1.054], [1.685, -2.3, -1.213]]}

Bonds of each atom but hydrogen, with their lengths:
C1: C2 1.335, H13 1.080, H14 1.081
C2: C1 1.335, C3 1.460, H15 1.082
C3: C2 1.460, O4 1.325, C5 1.367
O4: C3 1.325, H16 0.993
C5: C3 1.367, C6 1.444, H17 1.079
C6: C5 1.444, O7 1.241, C8 1.507
O7: C6 1.241
C8: C6 1.507, C9 1.544, H18 1.092, H19 1.091
C9: C8 1.544, C10 1.526, C11 1.526, C12 1.527
C10: C9 1.526, H20 1.091, H21 1.090, H22 1.089
C11: C9 1.526, H23 1.091, H24 1.091, H25 1.090
C12: C9 1.527, H26 1.092, H27 1.091, H28 1.090

Double bonds: C1=C2, C3=C5, C6=O7

SMILES: C=C/C(O)=C/C(=O)CC(C)(C)C